# Computed bonds broken and formed (isolated molecules, 298.15 K, bond dissociation enthalpies in kcal/mol, machine-learned potential, ±0.6 kcal/mol)

C#CC1NCCCC1C(O)C1CC1 + hydrogen chloride, Cl -> OC(Cl)C1CC1 + C#CC1CCCCN1
Broken: C-C in C#CC1NCCCC1C(O)C1CC1 87.8, Cl-H in hydrogen chloride, Cl 103.0
Formed: C-Cl in OC(Cl)C1CC1 82.8, C-H in C#CC1CCCCN1 101.2
ΔH = 190.8 - 184.0 = 6.8 kcal/mol